# Conformers of NS(=O)(=O)c1ccc(OC(F)(F)F)c(CO)c1 (computed, gas phase, atoms numbered as in the SMILES, hydrogens last, ±0.4 kJ/mol)

| conformer | shape | relative energy (kJ/mol) |
| --- | --- | --- |
| 1 | H18-N1-S2-O3 125°; N1-S2-C5-C6 -99°; C7-C8-O9-C10 -7°; C8-O9-C10-F11 -57°; C8-C14-C15-O16 -174° | 0.0 |
| 2 | H18-N1-S2-O3 131°; N1-S2-C5-C6 -94°; C7-C8-O9-C10 85°; C8-O9-C10-F11 -62°; C8-C14-C15-O16 107° | 0.2 |
| 3 | H18-N1-S2-O3 8°; N1-S2-C5-C6 101°; C7-C8-O9-C10 -8°; C8-O9-C10-F11 -176°; C8-C14-C15-O16 -179° | 0.5 |
| 4 | H18-N1-S2-O3 3°; N1-S2-C5-C6 97°; C7-C8-O9-C10 -2°; C8-O9-C10-F11 -179°; C8-C14-C15-O16 -173° | 1.7 |